Distorted molecules, calculated positions (Å) and forces (kJ/mol/Å, ±0.9). Atoms in the order of the SMILES, hydrogens last

## N[C@H](C(=O)NCCCl)c1ccco1

Energy above the relaxed shape: 22.8 kJ/mol

atom x y z Fx Fy Fz
N1 -0.238 -1.493 1.359 3.1 -0.2 1.1
C2 -0.466 -0.067 1.123 -2.0 -0.8 1.8
C3 -0.743 0.221 -0.353 3.0 -0.3 -1.0
O4 -1.257 1.269 -0.711 -0.7 -1.1 -0.9
N5 -0.352 -0.753 -1.195 13.6 0.9 4.6
C6 -0.600 -0.658 -2.610 -83.9 31.9 27.3
C7 -2.085 -0.947 -2.936 354.9 -296.9 -314.8
Cl8 -2.413 -2.689 -2.543 -14.5 42.6 7.9
C9 0.736 0.717 1.535 -1.7 -1.4 1.1
C10 1.427 1.743 0.983 1.7 1.1 -0.4
C11 2.468 2.070 1.913 -1.7 -1.0 1.6
C12 2.324 1.220 2.955 0.9 0.6 0.2
O13 1.267 0.385 2.748 1.4 1.0 -1.3
H14 0.300 -1.620 2.206 -1.0 0.8 -1.7
H15 -1.120 -1.970 1.489 -1.5 -0.7 0.2
H16 -1.336 0.318 1.666 -0.5 0.3 0.3
H17 -0.018 -1.604 -0.771 -0.1 0.7 0.6
H18 0.089 -1.320 -3.130 -27.0 -7.9 -6.3
H19 -0.410 0.369 -2.924 7.7 3.4 1.4
H20 -2.726 -0.362 -2.443 -228.9 206.6 180.7
H21 -2.188 -0.902 -4.049 -23.0 20.6 98.9
H22 1.205 2.215 0.043 -0.1 -0.5 -0.5
H23 3.217 2.835 1.815 0.3 0.2 -0.4
H24 2.861 1.077 3.874 -0.5 0.1 -0.3

## Cc1ccc([C@H](c2ccccc2)[C@@H]2CO2)cc1

Energy above the relaxed shape: 614.5 kJ/mol

atom x y z Fx Fy Fz
C1 -2.901 -1.475 3.737 -191.8 -210.4 -344.0
C2 -1.906 -1.320 2.498 -251.6 -29.8 103.2
C3 -2.492 -1.257 1.228 981.7 74.4 -66.1
C4 -1.580 -1.227 0.089 167.1 200.9 511.4
C5 -0.187 -0.845 0.436 -161.2 -179.9 -50.0
C6 0.707 -0.705 -0.730 293.1 -378.2 80.2
C7 1.179 0.608 -0.844 -39.2 717.6 -156.8
C8 0.192 1.774 -1.032 -30.6 -315.0 129.9
C9 0.584 3.094 -1.106 -203.1 -237.7 -64.4
C10 1.904 3.417 -1.267 122.6 74.2 162.2
C11 2.910 2.635 -0.907 -200.3 -823.3 -128.4
C12 2.464 1.046 -0.896 -416.2 765.8 28.2
C13 0.246 -1.323 -2.017 77.1 -82.6 17.3
C14 0.670 -0.749 -3.279 124.4 24.2 -263.3
O15 -0.683 -0.601 -2.761 2.2 55.6 -107.6
C16 0.392 -0.828 1.750 -1111.9 -231.7 -293.0
C17 -0.557 -1.144 2.736 25.6 86.3 -205.9
H18 -2.729 -2.330 4.379 61.1 14.5 20.7
H19 -2.893 -0.558 4.209 -17.7 161.1 143.7
H20 -4.060 -1.712 3.369 289.1 88.3 57.8
H21 -3.364 -1.542 1.081 -784.6 -194.6 -104.2
H22 -1.898 -1.227 -0.906 -38.5 -11.3 -116.9
H23 1.728 -1.281 -0.446 -204.0 56.4 -66.8
H24 -0.890 1.361 -0.943 168.3 148.2 -25.7
H25 -0.213 3.781 -1.154 -45.8 103.4 -15.2
H26 2.323 4.336 -1.189 -17.3 369.5 -77.1
H27 3.941 2.662 -1.106 109.8 98.6 20.4
H28 3.223 0.514 -0.806 625.0 -512.1 80.1
H29 0.095 -2.408 -2.041 -7.0 28.9 39.9
H30 1.348 0.196 -3.360 -155.9 -161.9 45.8
H31 0.798 -1.444 -4.236 -55.6 139.3 212.7
H32 1.275 -0.627 1.942 797.5 179.2 149.2
H33 -0.273 -1.057 3.705 87.7 -17.7 282.9